## Computed enthalpies of isomers of C4H9NO3S (gas phase, 298.15 K, ±0.8 kJ/mol)

isomer: relative enthalpy (kJ/mol)
CO/C=N\CS(C)(=O)=O: 16.6
CO/C=N/CS(C)(=O)=O: 0.0